Reaction enthalpies from bond strengths, computed (isolated molecules, 298.15 K, bond dissociation enthalpies in kJ/mol, ±2 kJ/mol)

OCC=NCC(F)F + [H][H] -> F + OCC=NCCF
Broken: F-C in OCC=NCC(F)F 507.5, H-H in [H][H] 435.4
Formed: F-H in F 570.3, C-H in OCC=NCCF 420.9
ΔH = 942.9 - 991.2 = -48.3 kJ/mol

OCCC=NCC1CC1 + Br -> BrCC=NCC1CC1 + CO
Broken: C-C in OCCC=NCC1CC1 330.4, Br-H in Br 364.7
Formed: C-Br in BrCC=NCC1CC1 247.7, C-H in CO 401.6
ΔH = 695.1 - 649.3 = 45.8 kJ/mol

OCN=CC(F)F + OO -> OC(F)F + OC=NCO
Broken: C-C in OCN=CC(F)F 386.6, O-O in OO 209.5
Formed: C-O in OC(F)F 468.1, C-O in OC=NCO 451.4
ΔH = 596.1 - 919.5 = -323.4 kJ/mol